## Computed enthalpies of homolysis of C=CC(N)OC=CC(C)C (isolated molecules, 298.15 K, ±2 kJ/mol)

bond	radicals formed	enthalpy of homolysis (kJ/mol)
C-H	[CH]=CC(N)OC=CC(C)C + hydrogen atom, [H]	469
C-H	C=[C]C(N)OC=CC(C)C + hydrogen atom, [H]	463
C-H	C=CC(N)OC=[C]C(C)C + hydrogen atom, [H]	454
C-H	C=CC(N)O[C]=CC(C)C + hydrogen atom, [H]	449
N-H	C=CC([NH])OC=CC(C)C + hydrogen atom, [H]	434
C-H	[CH2]C(C)C=COC(N)C=C + hydrogen atom, [H]	426
C-C	[CH]=COC(N)C=C + isopropyl radical, C[CH]C	422
C-O	C=CC(N)[O] + [CH]=CC(C)C	419
C-C	vinyl radical, [CH]=C + CC(C)C=CO[CH]N	410
C-H	C=CC(N)OC=C[C](C)C + hydrogen atom, [H]	347
C-H	C=C[C](N)OC=CC(C)C + hydrogen atom, [H]	335
C-C	C=CC(N)OC=C[CH]C + methyl radical, [CH3]	311
C-N	C=C[CH]OC=CC(C)C + amino radical, [NH2]	311
C-O	C=C[CH]N + CC(C)C=C[O]	192